Reaction energies, computed (gas phase, 298.15 K, ±2 to 5 kJ/mol)

| reaction | reaction enthalpy (kJ/mol) | Gibbs energy of reaction (kJ/mol) |
| --- | --- | --- |
| CN(C)c1ccc2ccc(C(=O)O)nc2c1 + CO (methanol) ⇌ COC(=O)c1ccc2ccc(N(C)C)cc2n1 + O (water) | -3 | 1 |
| CN(C)c1ccc2ccc(C(=O)O)nc2c1 + ClCl (chlorine) ⇌ CN(C)c1ccc2ccc(C(=O)O)nc2c1Cl + Cl (hydrogen chloride) | -101 | -95 |
| C=Cc1cccc(OC(C)=O)c1OC(C)=O + ClCl (chlorine) ⇌ C=Cc1ccc(Cl)c(OC(C)=O)c1OC(C)=O + Cl (hydrogen chloride) | -116 | -116 |
| C=Cc1cccc(OC(C)=O)c1OC(C)=O + O[N+](=O)[O-] (nitric acid) ⇌ C=Cc1c([N+](=O)[O-])ccc(OC(C)=O)c1OC(C)=O + O (water) | -104 | -99 |
| N#Cc1cccc(CCC(N)=O)c1 + ClCl (chlorine) ⇌ N#Cc1cccc(CC(Cl)C(N)=O)c1 + Cl (hydrogen chloride) | -122 | -117 |
| N#Cc1cccc(CCC(N)=O)c1 + ClCl (chlorine) ⇌ N#Cc1cccc(C(Cl)CC(N)=O)c1 + Cl (hydrogen chloride) | -119 | -116 |
| CC(=O)Nc1ccc(Br)s1 + ClCl (chlorine) ⇌ CC(=O)Nc1sc(Br)cc1Cl + Cl (hydrogen chloride) | -122 | -120 |
| CC(=O)Nc1ccc(Br)s1 + ClCl (chlorine) ⇌ CC(=O)Nc1cc(Cl)c(Br)s1 + Cl (hydrogen chloride) | -114 | -112 |
| O=[N+]([O-])c1cc(O)ccn1 + 3 [H][H] (hydrogen) ⇌ Nc1cc(O)ccn1 + 2 O (water) | -492 | -478 |
| O=[N+]([O-])c1cc(O)ccn1 + O[N+](=O)[O-] (nitric acid) ⇌ O=[N+]([O-])c1nccc(O)c1[N+](=O)[O-] + O (water) | -92 | -84 |
| CC(=O)OCOC(=O)C(N)N(C)C + ClCl (chlorine) ⇌ CC(=O)OCOC(=O)C(N)(Cl)N(C)C + Cl (hydrogen chloride) | -129 | -125 |
| CC(=O)OCOC(=O)C(N)N(C)C + O (water) ⇌ CC(=O)OCO + CN(C)C(N)C(=O)O | -6 | -13 |
| C=CCCc1cccc(O)c1 + Br (hydrogen bromide) ⇌ CC(Br)CCc1cccc(O)c1 | -89 | -40 |
| C=CCCc1cccc(O)c1 + Cl (hydrogen chloride) ⇌ CC(Cl)CCc1cccc(O)c1 | -81 | -32 |
| CSc1c[nH]c2cc(N(C)C)ccc12 + ClCl (chlorine) ⇌ CSc1c[nH]c2c(Cl)c(N(C)C)ccc12 + Cl (hydrogen chloride) | -120 | -117 |
| CSc1c[nH]c2cc(N(C)C)ccc12 + ClCl (chlorine) ⇌ CSc1c[nH]c2cc(N(C)CCl)ccc12 + Cl (hydrogen chloride) | -142 | -138 |
| C#CC1CCC=CC1S + ClCl (chlorine) ⇌ C#CC1C(S)C=CCC1Cl + Cl (hydrogen chloride) | -125 | -122 |
| C#CC1CCC=CC1S + [H][H] (hydrogen) ⇌ C#CC1CCCCC1S | -122 | -85 |
| CCC(O)C(=O)OCO ⇌ CC=CC(=O)OCO + O (water) | 34 | -14 |
| CCC(O)C(=O)OCO + O (water) ⇌ CCC(O)C(=O)O + OCO | 15 | 10 |
| C=Cc1cc(OC)no1 + O (water) ⇌ COc1cc(C(C)O)on1 | -35 | 11 |
| C=Cc1cc(OC)no1 + C (methane) ⇌ C=C (ethylene) + COc1cc(C)on1 | 25 | 20 |
| CS(=O)(=O)C(c1nnns1)C(n1ncnc1C(F)=NO)[N+](=O)[O-] + C (methane) ⇌ Cc1ncnn1C(C(c1nnns1)S(C)(=O)=O)[N+](=O)[O-] + ON=CF | -3 | -14 |
| CS(=O)(=O)C(c1nnns1)C(n1ncnc1C(F)=NO)[N+](=O)[O-] + 3 [H][H] (hydrogen) ⇌ CS(=O)(=O)C(c1nnns1)C(N)n1ncnc1C(F)=NO + 2 O (water) | -476 | -463 |